Binding of pairs of molecules (calculated, isolated molecules, best geometry found, against the relaxed molecules far apart, from a machine-learned potential, ±0.4 kJ/mol)

pair,binding energy (kJ/mol)
C[C@@H](O)[C@@H](O)Br with acetaldehyde (CC=O),32

20
C[C@@H](O)[C@@H](O)Br and CC=O, binding energy 32 kJ/mol
C 0.370 0.620 2.156
C 1.229 -0.438 1.504
O 0.483 -1.436 0.840
C 2.300 0.083 0.550
O 2.926 -0.950 -0.085
Br 1.491 1.331 -0.805
H -0.246 0.161 2.926
H 0.992 1.387 2.617
H -0.277 1.099 1.424
H 1.804 -0.963 2.273
H -0.303 -1.035 0.432
H 3.035 0.715 1.036
H 2.234 -1.611 -0.237
C -2.764 0.401 -2.453
C -1.686 -0.188 -1.608
O -1.814 -0.427 -0.426
H -2.956 -0.251 -3.305
H -2.416 1.354 -2.854
H -3.671 0.546 -1.874
H -0.729 -0.398 -2.109